Computed geometry and vibrations (isolated molecules, Å, at the energy minimum)

O=C(c1cccs1)N(O)[C@H](CB(O)O)S[C@H]1CCNCN1, C11H18BN3O4S2:

39
O=C(c1cccs1)N(O)[C@H](CB(O)O)S[C@H]1CCNCN1
O -0.557 -0.594 2.228
C -1.078 -0.304 1.154
C -1.837 -1.319 0.399
C -2.008 -2.586 0.904
C -2.669 -3.454 0.006
C -2.985 -2.830 -1.170
S -2.496 -1.196 -1.190
N -0.972 0.978 0.689
O -1.638 1.299 -0.490
C 0.202 1.786 1.016
C -0.166 3.064 1.749
B -0.825 2.844 3.176
O -1.268 3.970 3.811
O -0.958 1.655 3.809
S 1.180 2.192 -0.461
C 1.283 0.560 -1.226
C 2.148 0.641 -2.480
C 2.265 -0.757 -3.078
N 2.778 -1.666 -2.058
C 1.868 -1.726 -0.919
N 1.756 -0.434 -0.271
H -1.647 -2.855 1.884
H -2.901 -4.486 0.218
H -3.495 -3.246 -2.023
H -2.398 1.820 -0.208
H 0.801 1.131 1.643
H -0.819 3.679 1.123
H 0.739 3.662 1.889
H -1.630 3.756 4.673
H -0.696 0.859 3.316
H 0.272 0.264 -1.521
H 1.708 1.328 -3.204
H 3.142 1.006 -2.213
H 2.949 -0.750 -3.925
H 1.274 -1.069 -3.445
H 2.910 -2.591 -2.446
H 2.245 -2.452 -0.202
H 0.850 -2.024 -1.213
H 2.676 -0.154 0.054

Frequencies (harmonic, cm-1): 21, 33, 40, 47, 61, 79, 92, 111, 140, 148, 158, 176, 212, 218, 253, 263, 274, 299, 310, 354, 361, 378, 389, 416, 449, 468, 469, 477, 486, 525, 564, 573, 576, 609, 642, 692, 725, 737, 766, 769, 784, 809, 818, 837, 867, 872, 875, 880, 882, 914, 922, 941, 951, 1008, 1038, 1056, 1072, 1074, 1098, 1110, 1134, 1139, 1141, 1158, 1172, 1175, 1193, 1206, 1238, 1256, 1260, 1271, 1290, 1331, 1346, 1355, 1359, 1386, 1389, 1394, 1401, 1425, 1435, 1453, 1459, 1466, 1470, 1479, 1489, 1506, 1514, 1558, 1665, 2940, 2953, 3032, 3036, 3045, 3071, 3091, 3099, 3103, 3121, 3222, 3238, 3248, 3481, 3530, 3574, 3772, 3853
Zero-point energy: 194.5 kcal/mol
Entropy at 298.15 K (vibrations below 60 cm^-1 counted as 60): 626.3 J/(mol K)
Rotational constants (GHz): 0.310, 0.229, 0.158

O=C(c1ccn[nH]1)C1CCCCCC1, C11H16N2O:

30
O=C(c1ccn[nH]1)C1CCCCCC1
O -0.206 0.141 -2.294
C 0.099 -0.639 -1.409
C 1.030 -1.739 -1.713
C 1.553 -2.795 -0.985
C 2.384 -3.471 -1.892
N 2.381 -2.886 -3.091
N 1.559 -1.847 -2.953
C -0.380 -0.503 0.021
C -1.767 0.139 0.065
C -2.160 0.761 1.406
C -1.717 2.218 1.543
C -0.219 2.441 1.718
C 0.672 1.777 0.670
C 0.713 0.253 0.807
H 1.363 -3.035 0.046
H 2.982 -4.351 -1.732
H 1.370 -1.228 -3.722
H -0.434 -1.511 0.440
H -2.493 -0.626 -0.216
H -1.820 0.904 -0.711
H -1.775 0.166 2.239
H -3.247 0.731 1.490
H -2.057 2.756 0.654
H -2.233 2.671 2.393
H -0.030 3.516 1.719
H 0.086 2.074 2.703
H 0.356 2.058 -0.338
H 1.686 2.161 0.792
H 1.686 -0.126 0.488
H 0.621 -0.009 1.863

Frequencies (harmonic, cm-1): 33, 49, 69, 124, 156, 177, 220, 245, 272, 296, 338, 360, 422, 491, 501, 537, 607, 637, 704, 719, 749, 768, 811, 835, 846, 861, 872, 898, 933, 946, 979, 996, 1014, 1037, 1041, 1058, 1084, 1113, 1137, 1139, 1148, 1190, 1228, 1235, 1256, 1263, 1288, 1312, 1319, 1336, 1344, 1360, 1374, 1384, 1397, 1399, 1403, 1420, 1457, 1485, 1489, 1493, 1494, 1498, 1512, 1514, 1585, 1723, 3014, 3018, 3021, 3030, 3032, 3040, 3047, 3063, 3069, 3072, 3076, 3078, 3093, 3259, 3275, 3660
Zero-point energy: 164.1 kcal/mol
Entropy at 298.15 K (vibrations below 60 cm^-1 counted as 60): 463.9 J/(mol K)
Rotational constants (GHz): 1.788, 0.347, 0.341

O=C(c1ccncc1)[C@H](/C=N/O)c1ccccc1, C14H12N2O2:

30
O=C(c1ccncc1)[C@H](/C=N/O)c1ccccc1
O -1.076 1.562 1.766
C -0.723 1.181 0.671
C 0.250 1.985 -0.136
C 0.658 3.223 0.355
C 1.558 3.972 -0.388
N 2.069 3.573 -1.557
C 1.675 2.385 -2.016
C 0.772 1.559 -1.354
C -1.230 -0.136 0.095
C -2.452 -0.592 0.832
N -3.514 -0.787 0.161
O -4.548 -1.239 0.990
C -0.138 -1.190 0.168
C 0.661 -1.315 1.304
C 1.637 -2.303 1.369
C 1.823 -3.174 0.302
C 1.024 -3.058 -0.831
C 0.048 -2.072 -0.896
H 0.270 3.580 1.298
H 1.888 4.939 -0.032
H 2.102 2.074 -2.961
H 0.510 0.603 -1.783
H -1.509 0.013 -0.948
H -2.411 -0.762 1.903
H -5.281 -1.330 0.379
H 0.522 -0.639 2.138
H 2.252 -2.390 2.254
H 2.583 -3.940 0.353
H 1.161 -3.735 -1.663
H -0.580 -1.987 -1.774

Frequencies (harmonic, cm-1): 21, 28, 44, 50, 74, 109, 149, 159, 195, 241, 289, 295, 334, 365, 381, 400, 409, 432, 478, 494, 587, 617, 625, 672, 674, 708, 713, 753, 772, 819, 846, 862, 882, 894, 934, 961, 988, 989, 992, 1008, 1009, 1009, 1016, 1026, 1051, 1087, 1102, 1107, 1151, 1175, 1200, 1204, 1235, 1242, 1255, 1257, 1280, 1331, 1338, 1360, 1370, 1439, 1442, 1489, 1527, 1531, 1607, 1633, 1640, 1650, 1702, 1744, 3076, 3153, 3171, 3175, 3179, 3182, 3189, 3199, 3210, 3212, 3217, 3844
Zero-point energy: 146.2 kcal/mol
Entropy at 298.15 K (vibrations below 60 cm^-1 counted as 60): 528.1 J/(mol K)
Rotational constants (GHz): 0.509, 0.319, 0.233

O=C(c1ccncc1)[C@]1(O)OCCS1, C9H9NO3S:

23
O=C(c1ccncc1)[C@]1(O)OCCS1
O -2.334 0.860 1.092
C -1.266 0.482 0.660
C -1.128 0.053 -0.762
C 0.065 0.038 -1.478
C 0.035 -0.373 -2.806
N -1.070 -0.771 -3.440
C -2.208 -0.752 -2.742
C -2.291 -0.345 -1.418
C -0.087 0.411 1.653
O -0.510 0.831 2.892
O 0.951 1.194 1.142
C 2.196 0.729 1.660
C 2.240 -0.760 1.370
S 0.566 -1.311 1.781
H 0.990 0.362 -1.030
H 0.946 -0.383 -3.389
H -3.095 -1.078 -3.269
H -3.236 -0.340 -0.895
H -1.402 1.190 2.764
H 2.975 1.285 1.145
H 2.246 0.919 2.733
H 2.468 -0.963 0.326
H 2.950 -1.279 2.011

Frequencies (harmonic, cm-1): 17, 48, 81, 112, 165, 187, 239, 282, 307, 367, 382, 412, 434, 466, 499, 562, 575, 631, 675, 687, 722, 723, 760, 841, 884, 896, 925, 962, 980, 996, 1008, 1009, 1034, 1059, 1091, 1106, 1116, 1162, 1187, 1239, 1244, 1254, 1295, 1303, 1354, 1385, 1416, 1441, 1487, 1515, 1527, 1601, 1640, 1740, 3060, 3070, 3132, 3142, 3178, 3182, 3216, 3245, 3674
Zero-point energy: 108.5 kcal/mol
Entropy at 298.15 K (vibrations below 60 cm^-1 counted as 60): 456.5 J/(mol K)
Rotational constants (GHz): 1.127, 0.472, 0.393

O=C(c1ccncc1)c1ncc(/C=C/Br)s1, C11H7BrN2OS:

23
O=C(c1ccncc1)c1ncc(/C=C/Br)s1
O -0.001 0.271 2.407
C -0.216 0.518 1.234
C -0.985 1.734 0.838
C -0.953 2.313 -0.428
C -1.691 3.473 -0.641
N -2.444 4.061 0.289
C -2.467 3.493 1.500
C -1.756 2.348 1.824
C 0.292 -0.442 0.222
N 0.105 -0.416 -1.071
C 0.707 -1.487 -1.656
C 1.364 -2.349 -0.807
C 2.071 -3.552 -1.202
C 2.678 -4.380 -0.348
Br 3.576 -5.920 -0.920
S 1.214 -1.784 0.807
H -0.377 1.875 -1.227
H -1.678 3.950 -1.612
H -3.083 3.982 2.242
H -1.793 1.929 2.819
H 0.647 -1.616 -2.726
H 2.089 -3.767 -2.263
H 2.702 -4.235 0.722

Frequencies (harmonic, cm-1): 20, 25, 52, 66, 104, 112, 145, 179, 184, 228, 294, 336, 355, 382, 408, 462, 526, 548, 620, 644, 674, 696, 710, 721, 757, 765, 795, 807, 856, 877, 896, 901, 952, 992, 1006, 1010, 1092, 1107, 1146, 1201, 1216, 1241, 1248, 1256, 1306, 1325, 1342, 1359, 1438, 1453, 1525, 1536, 1601, 1640, 1647, 1703, 3178, 3179, 3182, 3208, 3217, 3221, 3242
Zero-point energy: 98.5 kcal/mol
Entropy at 298.15 K (vibrations below 60 cm^-1 counted as 60): 513.4 J/(mol K)
Rotational constants (GHz): 1.857, 0.105, 0.100

O=C(c1ccncn1)[C@H]([C@H]1C[C@H]1CCc1nncs1)C(F)(F)F, C14H13F3N4OS:

36
O=C(c1ccncn1)[C@H]([C@H]1C[C@H]1CCc1nncs1)C(F)(F)F
O 0.542 3.225 1.625
C 0.683 2.248 0.928
C 0.486 2.345 -0.564
C 0.128 3.555 -1.140
C -0.032 3.555 -2.518
N 0.129 2.457 -3.260
C 0.467 1.348 -2.602
N 0.665 1.237 -1.288
C 1.008 0.868 1.477
C -0.277 0.189 1.905
C -1.273 -0.273 0.874
C -0.512 -1.285 1.687
C 0.509 -2.177 1.030
C -0.136 -3.332 0.255
C -0.847 -2.834 -0.966
N -0.240 -2.183 -1.915
N -1.086 -1.769 -2.908
C -2.315 -2.124 -2.682
S -2.543 -3.000 -1.226
C 1.995 0.937 2.621
F 1.494 1.491 3.723
F 3.087 1.629 2.278
F 2.400 -0.299 2.954
H -0.009 4.437 -0.533
H -0.301 4.459 -3.049
H 0.580 0.443 -3.183
H 1.491 0.302 0.684
H -0.696 0.610 2.809
H -0.984 -0.170 -0.162
H -2.320 -0.118 1.085
H -1.073 -1.764 2.481
H 1.179 -2.587 1.787
H 1.120 -1.616 0.324
H -0.832 -3.880 0.891
H 0.636 -4.032 -0.066
H -3.123 -1.891 -3.357

Frequencies (harmonic, cm-1): 12, 27, 32, 42, 53, 59, 64, 88, 125, 141, 154, 170, 183, 218, 227, 290, 309, 314, 335, 344, 366, 388, 429, 457, 479, 527, 541, 555, 566, 592, 631, 658, 674, 691, 711, 731, 774, 787, 799, 822, 848, 852, 869, 881, 902, 913, 925, 971, 989, 990, 1007, 1010, 1026, 1041, 1060, 1070, 1081, 1088, 1127, 1144, 1149, 1172, 1180, 1188, 1208, 1218, 1240, 1252, 1266, 1268, 1279, 1300, 1318, 1332, 1359, 1380, 1387, 1420, 1426, 1439, 1446, 1485, 1491, 1499, 1503, 1506, 1602, 1620, 1768, 3054, 3057, 3101, 3110, 3130, 3144, 3148, 3176, 3183, 3204, 3227, 3244, 3246
Zero-point energy: 165.7 kcal/mol
Entropy at 298.15 K (vibrations below 60 cm^-1 counted as 60): 625.2 J/(mol K)
Rotational constants (GHz): 0.314, 0.196, 0.137